Computed positions (Å), displacements from the relaxed shape (Å), forces (eV/Å, ±0.009) and work on the way back, half of force times distance (eV), distorted molecules. Atoms in the order of the SMILES, hydrogens last

C=CCC(=S)OCc1ccncc1

atom x y z dx dy dz Fx Fy Fz work
C1 2.301 -1.611 1.997 0.109 0.096 0.000 -9.952 -8.592 -4.358 0.955
C2 2.149 -1.853 0.654 0.052 -0.063 -0.018 -3.398 -2.075 6.087 0.078
C3 1.088 -2.680 0.059 0.011 -0.045 0.101 2.200 3.695 -6.738 0.411
C4 0.017 -1.699 -0.851 -0.110 0.042 -0.058 3.477 -2.266 4.266 0.363
S5 0.403 -1.168 -2.309 0.047 0.065 0.014 -0.432 0.142 -0.665 0.010
O6 -0.856 -1.349 0.096 0.027 0.038 0.089 -1.449 1.391 -3.823 0.163
C7 -1.815 -0.366 -0.598 -0.001 0.045 -0.126 -1.608 -0.774 4.699 0.313
C8 -1.317 1.009 -0.359 -0.061 0.027 0.022 2.508 0.241 0.393 0.069
C9 -0.300 1.402 0.632 0.055 0.061 0.019 -3.434 1.022 -4.078 0.102
C10 0.131 2.650 0.692 0.045 -0.008 0.022 -0.111 0.826 -0.229 0.008
N11 -0.378 3.565 -0.179 -0.070 -0.050 -0.006 7.494 4.255 8.516 0.394
C12 -0.956 3.309 -1.155 0.217 0.054 -0.030 -9.339 -4.039 -7.666 1.007
C13 -1.597 1.936 -1.254 0.071 -0.030 0.019 -0.198 2.304 -2.941 0.070
H14 1.599 -2.318 2.616 0.067 -0.050 -0.029 1.607 1.721 -0.463 -0.018
H15 3.007 -1.170 2.363 0.069 -0.090 -0.102 7.466 5.201 4.069 0.184
H16 2.672 -1.196 0.217 -0.089 0.019 0.179 3.924 4.079 -4.842 0.569
H17 0.582 -3.211 0.702 0.066 0.019 0.022 -2.679 -2.890 3.374 0.079
H18 1.568 -3.249 -0.769 0.001 0.043 -0.012 -0.489 -0.213 0.779 0.009
H19 -2.656 -0.516 0.160 0.018 0.005 -0.026 0.421 0.133 -1.462 -0.023
H20 -2.111 -0.611 -1.623 -0.013 0.034 -0.127 0.508 -0.119 0.470 0.035
H21 -0.123 0.719 1.279 -0.135 0.107 -0.042 1.927 -4.257 4.331 0.449
H22 0.846 2.983 1.422 0.054 0.023 -0.011 0.010 0.192 0.142 -0.002
H23 -1.511 4.111 -1.705 -0.034 0.075 0.105 1.044 -0.541 -0.191 0.048
H24 -2.267 1.654 -2.089 0.081 -0.080 -0.009 0.506 0.563 0.330 0.004

Sum of the work: 5.277 eV. Energy above the relaxed shape: 5.184 eV

OC(O)C[SiH3]

atom x y z dx dy dz Fx Fy Fz work
O1 -1.618 -1.049 0.638 -0.206 -0.049 -0.197 5.012 0.299 6.427 1.157
C2 -1.139 -0.187 -0.274 0.000 0.000 0.000 -1.370 0.658 -3.198 0.000
O3 -1.252 1.180 0.057 0.000 0.000 0.000 0.198 -0.132 0.467 0.000
C4 0.259 -0.381 -0.828 0.000 0.000 0.000 0.075 -0.149 0.330 0.000
Si5 1.607 0.305 0.290 0.000 0.000 0.000 -0.002 -0.011 -0.011 0.000
H6 -0.727 -0.842 1.492 0.000 0.000 0.000 -4.005 -1.382 -2.862 0.000
H7 -1.900 -0.465 -1.005 0.000 0.000 0.000 0.199 0.758 -1.282 0.000
H8 -2.128 1.318 0.425 0.000 0.000 0.000 -0.040 -0.003 -0.007 0.000
H9 0.420 -1.445 -0.999 0.000 0.000 0.000 0.006 -0.020 -0.005 0.000
H10 0.330 0.120 -1.796 0.000 0.000 0.000 -0.051 0.000 0.083 0.000
H11 1.320 -0.053 1.699 0.000 0.000 0.000 -0.012 -0.007 0.031 0.000
H12 1.728 1.766 0.183 0.000 0.000 0.000 -0.008 -0.002 0.012 0.000
H13 2.895 -0.315 -0.078 0.000 0.000 0.000 0.000 -0.008 0.016 0.000

Sum of the work: 1.157 eV. Energy above the relaxed shape: 1.502 eV

C=C[C@@H](OC/C=C\Cl)c1ccccc1

atom x y z dx dy dz Fx Fy Fz work
C1 1.584 1.752 -2.316 -0.027 -0.010 0.017 -0.861 0.224 -3.376 0.018
C2 0.443 1.154 -2.011 -0.003 -0.080 -0.042 0.657 0.376 2.104 0.060
C3 0.147 0.714 -0.585 0.016 -0.099 -0.018 0.178 3.968 -0.342 0.192
O4 -1.049 1.513 -0.210 0.010 0.014 -0.018 0.378 -1.208 1.184 0.017
C5 -1.326 1.422 1.242 0.011 0.028 0.045 -2.790 -2.802 -1.619 0.091
C6 -0.416 2.194 2.008 0.023 -0.095 0.015 -0.504 6.358 -0.956 0.315
C7 0.459 1.925 2.916 -0.022 0.018 0.042 2.245 -1.226 1.337 0.008
Cl8 0.752 0.239 3.281 -0.052 -0.019 0.001 0.289 0.135 0.492 0.009
C9 0.026 -0.711 -0.507 0.072 -0.021 -0.023 -2.386 -0.152 0.155 0.086
C10 -1.224 -1.268 -0.934 0.014 0.014 -0.035 0.970 -0.218 0.770 0.008
C11 -1.351 -2.622 -0.811 0.035 0.041 0.046 -3.461 -1.313 -1.817 0.129
C12 -0.332 -3.471 -0.445 0.010 -0.006 -0.040 0.043 2.251 0.302 0.013
C13 0.799 -2.888 -0.015 -0.050 -0.009 -0.024 4.231 1.523 1.602 0.132
C14 1.033 -1.441 0.035 0.041 0.055 0.063 -1.631 -3.405 -1.112 0.162
H15 2.330 1.920 -1.622 -0.066 -0.018 -0.012 1.382 0.230 1.337 0.056
H16 1.793 2.084 -3.384 -0.019 0.056 -0.023 -0.305 -0.430 1.571 0.027
H17 -0.372 1.051 -2.652 -0.033 -0.007 0.044 -0.991 -0.302 -1.292 0.011
H18 0.944 1.115 0.060 -0.013 0.006 -0.030 0.076 -0.429 -0.155 -0.001
H19 -1.303 0.347 1.618 -0.050 -0.012 0.085 0.084 1.016 -0.794 0.042
H20 -2.439 1.708 1.342 -0.067 -0.004 0.029 1.868 0.020 -0.101 0.064
H21 -0.440 3.383 1.808 0.087 0.029 -0.007 -0.116 -2.701 0.250 0.045
H22 1.173 2.647 3.363 0.066 0.045 -0.048 -0.805 -0.742 -0.230 0.038
H23 -2.080 -0.672 -1.244 -0.030 -0.018 -0.005 0.509 0.110 0.049 0.009
H24 -2.335 -3.134 -1.136 -0.019 -0.020 0.039 1.528 1.063 0.582 0.014
H25 -0.467 -4.480 -0.432 -0.009 0.059 -0.060 -0.252 -2.552 0.018 0.075
H26 1.669 -3.483 0.351 0.008 0.012 -0.017 -0.938 0.215 -0.367 -0.001
H27 1.937 -0.974 0.336 0.022 0.064 0.032 0.603 -0.007 0.408 -0.013

Sum of the work: 1.606 eV. Energy above the relaxed shape: 1.640 eV

CC[C@@H](Cl)CF

atom x y z dx dy dz Fx Fy Fz work
C1 -0.052 -1.130 -1.630 -0.014 -0.036 -0.013 2.919 4.938 -1.631 0.099
C2 0.552 -0.443 -0.355 0.051 0.043 -0.024 -1.531 -1.970 0.736 0.090
C3 -0.510 0.441 0.390 -0.038 -0.020 0.051 1.128 -0.017 -1.507 0.060
Cl4 -2.005 -0.512 0.883 -0.073 -0.098 -0.023 1.228 0.790 -0.220 0.081
C5 0.110 1.131 1.589 0.005 -0.008 0.026 -0.260 -1.096 0.906 -0.016
F6 1.214 1.896 1.215 0.031 -0.024 0.041 -0.586 -0.466 -0.018 0.004
H7 -0.871 -1.675 -1.437 0.047 0.026 -0.016 -2.958 -1.772 0.771 0.099
H8 -0.308 -0.242 -2.390 0.007 0.072 -0.064 0.242 -1.988 1.501 0.119
H9 0.674 -1.734 -2.152 -0.040 -0.010 -0.064 0.317 -0.182 0.050 0.007
H10 0.833 -1.274 0.360 0.066 -0.004 -0.022 -0.053 0.897 -0.598 -0.003
H11 1.445 0.134 -0.584 0.038 0.047 -0.049 -0.167 0.165 0.027 0.000
H12 -0.800 1.226 -0.320 0.028 0.013 0.043 -0.500 -0.301 0.172 0.005
H13 0.438 0.304 2.284 -0.022 -0.095 0.004 -0.175 1.173 -0.354 0.055
H14 -0.639 1.793 2.040 -0.008 0.007 0.005 0.395 -0.171 0.164 0.002

Sum of the work: 0.601 eV. Energy above the relaxed shape: 0.608 eV

C=CCNC(=S)Nc1cccs1

atom x y z dx dy dz Fx Fy Fz work
C1 2.987 2.240 -0.719 0.005 -0.038 0.031 -3.741 0.060 -1.576 0.035
C2 1.722 1.979 -1.239 -0.076 0.033 0.021 4.294 -3.066 1.076 0.202
C3 1.455 0.476 -1.619 0.024 -0.072 0.037 -5.956 5.876 -2.644 0.332
N4 0.191 0.067 -0.960 -0.074 -0.001 -0.025 5.787 -1.134 2.063 0.239
C5 -0.973 0.318 -1.425 0.023 0.024 -0.088 -3.585 -1.514 2.094 0.152
S6 -1.409 1.008 -2.814 0.012 -0.028 -0.051 -0.294 0.826 -1.484 -0.025
N7 -1.969 -0.157 -0.509 0.002 -0.022 -0.041 -1.086 -0.172 -0.329 -0.008
C8 -1.769 -1.033 0.596 -0.034 -0.081 -0.051 1.078 2.440 0.412 0.128
C9 -1.368 -0.547 1.865 0.014 0.008 -0.043 -0.565 0.601 -0.276 -0.004
C10 -1.153 -1.572 2.797 0.030 0.079 0.008 -0.862 -3.608 -0.711 0.158
C11 -1.441 -2.844 2.187 -0.051 0.012 0.009 0.680 2.235 -0.441 0.006
S12 -1.820 -2.740 0.456 -0.010 -0.063 -0.074 0.334 0.422 2.194 0.096
H13 3.209 3.232 -0.503 -0.006 -0.067 -0.018 0.510 1.627 0.473 0.060
H14 3.786 1.558 -0.624 0.032 0.023 -0.028 0.367 -1.032 0.118 0.008
H15 0.980 2.693 -1.441 -0.049 0.000 -0.025 -0.777 0.809 -0.034 -0.019
H16 2.250 -0.070 -1.448 -0.006 0.064 0.004 3.547 -3.105 1.148 0.108
H17 1.176 0.548 -2.724 -0.013 0.045 -0.007 0.605 -0.599 1.264 0.022
H18 0.379 -0.271 0.021 -0.022 0.014 0.021 -1.103 0.461 -1.537 0.001
H19 -2.939 -0.142 -0.839 -0.036 -0.088 0.000 0.923 0.272 -0.206 0.029
H20 -1.341 0.522 2.207 -0.055 0.036 0.027 -0.007 -1.087 -1.038 0.033
H21 -0.913 -1.569 3.879 0.000 -0.018 0.051 -0.122 0.475 -1.028 0.030
H22 -1.315 -3.803 2.606 0.012 0.034 -0.010 -0.028 -0.788 0.463 0.016

Sum of the work: 1.599 eV. Energy above the relaxed shape: 1.602 eV